Isomers of C15H15NO (computed, gas phase, 298.15 K, machine-learned potential, ±1.1 kJ/mol)

isomer: enthalpy above the lowest of these (kJ/mol)
C=C/C=C(/C(=O)C(C)C)c1ccc(C#N)cc1: 0
C=C/C=C(\C(=O)C(C)C)c1ccc(C#N)cc1: 4